**Calculated bond dissociation enthalpy by substituent (isolated molecules, 298.15 K, machine-learned potential, ±2 kJ/mol)**

{"substituent": "acetyl", "molecule": "CC(=O)Cc1cccc(CCl)c1", "product": "CC(=O)Cc1cc[c]c(CCl)c1 + [H]", "bond_dissociation_enthalpy_kj_per_mol": 474}
{"substituent": "cyano", "molecule": "N#CCc1cccc(CCl)c1", "product": "N#CCc1cc[c]c(CCl)c1 + [H]", "bond_dissociation_enthalpy_kj_per_mol": 475}
{"substituent": "vinyl", "molecule": "C=CCc1cccc(CCl)c1", "product": "C=CCc1cc[c]c(CCl)c1 + [H]", "bond_dissociation_enthalpy_kj_per_mol": 474}
{"substituent": "oxiranyl", "molecule": "ClCc1cccc(CC2CO2)c1", "product": "ClCc1[c]ccc(CC2CO2)c1 + [H]", "bond_dissociation_enthalpy_kj_per_mol": 474}
{"substituent": "H", "molecule": "Cc1cccc(CCl)c1", "product": "Cc1cc[c]c(CCl)c1 + [H]", "bond_dissociation_enthalpy_kj_per_mol": 475}